# Geometry (computed, isolated molecules, Å, at the energy minimum)

## O=N[C@H](CO)C[C@@H]1CO1, C5H9NO3

Rotational constants (GHz): 2.621, 1.145, 0.900

18
O=N[C@H](CO)C[C@@H]1CO1 C5H9NO3
H -0.14 -2.51 1.19
O -1.65 -1.42 0.40
H -1.76 -0.88 -0.39
O -0.75 0.23 -1.72
H -1.32 2.26 -1.41
N 1.89 -0.71 1.08
H 0.20 -1.86 -0.42
H 1.30 0.57 -1.33
C 0.31 0.85 -0.97
C -0.27 -1.65 0.55
H 0.76 1.66 0.94
H 0.17 -0.41 2.26
C 0.43 -0.45 1.20
H -0.91 1.14 0.74
O 2.35 -1.28 2.04
C 0.12 0.88 0.52
H -0.18 1.95 -2.82
C -0.54 1.64 -1.85

## O=N[C@H](CO)CCC(=O)O, C5H9NO4

Rotational constants (GHz): 2.597, 0.733, 0.657

19
O=N[C@H](CO)CCC(=O)O C5H9NO4
C -0.96 0.49 -1.31
O -1.78 1.43 -0.64
H -1.57 2.29 -1.01
H -1.09 -0.40 1.26
C 0.72 0.62 0.63
C 0.43 -1.86 1.04
H -1.36 -0.49 -1.07
O 1.32 -2.15 0.29
H 1.04 -0.30 -1.28
H 0.05 -3.65 1.42
N 1.22 1.74 -1.42
C -0.01 -0.47 1.40
H 1.79 0.57 0.82
O 0.51 2.56 -1.98
C 0.49 0.56 -0.89
H -1.03 0.61 -2.39
O -0.30 -2.79 1.68
H 0.16 -0.35 2.47
H 0.36 1.58 0.99

## O=N[C@H](CO)CCO, C4H9NO3

Rotational constants (GHz): 2.904, 1.493, 1.135

17
O=N[C@H](CO)CCO C4H9NO3
H 2.71 0.43 0.71
H -1.88 0.97 1.39
H -0.03 -1.21 -1.77
H -1.95 -0.78 -0.22
H -0.22 1.42 0.98
O 1.92 -0.11 0.65
H 0.47 -0.43 1.95
H 2.19 -0.63 -1.33
C 0.15 -0.89 -0.74
C -0.91 0.58 1.09
C 1.46 -0.13 -0.70
C -1.08 -0.13 -0.26
O -0.48 -0.31 2.09
N -1.36 0.95 -1.24
O -2.54 1.18 -1.38
H 1.32 0.89 -1.07
H 0.25 -1.80 -0.15

## O=N[C@H](CO)Cc1cccs1, C7H9NO2S

Rotational constants (GHz): 2.078, 0.505, 0.480

20
O=N[C@H](CO)Cc1cccs1 C7H9NO2S
H 0.53 -1.52 -0.22
O 1.29 0.11 -3.45
C -1.56 -0.14 2.69
N 1.16 0.92 -2.56
H -0.28 0.78 4.23
C -0.39 1.00 -0.72
O 2.07 -1.80 -1.49
C 0.83 -1.19 -1.21
C -0.66 0.73 0.73
C -0.55 0.63 3.20
H -1.23 0.63 -1.30
H 2.24 -1.67 -2.43
H -2.23 -0.72 3.30
H 1.74 0.67 -0.61
H -2.33 -0.62 0.67
H -0.31 2.07 -0.91
C 0.90 0.32 -1.22
H 0.06 -1.52 -1.91
C -1.61 -0.08 1.27
S 0.32 1.43 1.96